**Reaction enthalpies from bond strengths, computed (gas phase, 298.15 K, bond dissociation enthalpies in kJ/mol, ±2 kJ/mol)**

Clc1ncc[nH]1 + hydrogen bromide (Br) -> Clc1ncc(Br)[nH]1 + hydrogen ([H][H])
Broken: C-H in Clc1ncc[nH]1 504.4, Br-H in hydrogen bromide (Br) 364.7
Formed: C-Br in Clc1ncc(Br)[nH]1 360.5, H-H in hydrogen ([H][H]) 435.4
ΔH = 869.1 - 795.9 = 73.2 kJ/mol

CCc1cc(N)[nH]n1 + ammonia (N) -> Nc1cc(N)[nH]n1 + ethane (CC)
Broken: C-C in CCc1cc(N)[nH]n1 449.2, N-H in ammonia (N) 448.6
Formed: C-N in Nc1cc(N)[nH]n1 454.1, C-H in ethane (CC) 422.8
ΔH = 897.8 - 876.9 = 20.9 kJ/mol

COCC(C)S(C)(=O)=O + chlorine (ClCl) -> COCC(C)(Cl)S(C)(=O)=O + hydrogen chloride (Cl)
Broken: C-H in COCC(C)S(C)(=O)=O 413.6, Cl-Cl in chlorine (ClCl) 242.0
Formed: C-Cl in COCC(C)(Cl)S(C)(=O)=O 338.8, H-Cl in hydrogen chloride (Cl) 431.1
ΔH = 655.6 - 769.9 = -114.3 kJ/mol

NC(=O)C=CC=O + hydrogen sulfide (S) -> O=CC=CC(=O)S + ammonia (N)
Broken: C-N in NC(=O)C=CC=O 416.2, S-H in hydrogen sulfide (S) 380.5
Formed: C-S in O=CC=CC(=O)S 311.9, N-H in ammonia (N) 448.6
ΔH = 796.7 - 760.5 = 36.2 kJ/mol

NC1CCCS1 + chloromethane (CCl) -> methane (C) + NC1(Cl)CCCS1
Broken: H-C in NC1CCCS1 379.4, C-Cl in chloromethane (CCl) 349.7
Formed: H-C in methane (C) 438.0, C-Cl in NC1(Cl)CCCS1 322.6
ΔH = 729.1 - 760.6 = -31.5 kJ/mol

CSC(C)C[N+](=O)[O-] + hydrogen peroxide (OO) -> CSC(C)O + O=[N+]([O-])CO
Broken: C-C in CSC(C)C[N+](=O)[O-] 347.8, O-O in hydrogen peroxide (OO) 209.5
Formed: C-O in CSC(C)O 379.5, C-O in O=[N+]([O-])CO 403.9
ΔH = 557.3 - 783.4 = -226.1 kJ/mol